Electron affinities of radicals (computed, isolated molecules, 298.15 K, ±0.5 kcal/mol)

radical	anion	electron affinity (kcal/mol)
CO[CH]C(=O)OC(C)C	CO[CH-]C(=O)OC(C)C	31.2